Computed bond dissociation enthalpy by substituent (isolated molecules, 298.15 K, machine-learned potential, ±2 kJ/mol)

| substituent | molecule | product | bond dissociation enthalpy (kJ/mol) |
| --- | --- | --- | --- |
| 4-pyridyl | c1cc(CCCC2CCC2)ccn1 | [CH](CCc1ccncc1)C1CCC1 + [H] | 411 |
| aminomethyl | NCCCCC1CCC1 | NCCC[CH]C1CCC1 + [H] | 411 |
| chloro | ClCCCC1CCC1 | ClCC[CH]C1CCC1 + [H] | 412 |
| H | CCCC1CCC1 | CC[CH]C1CCC1 + [H] | 412 |
| fluoro | FCCCC1CCC1 | FCC[CH]C1CCC1 + [H] | 413 |
| cyclobutyl | C1CC(CCCC2CCC2)C1 | [CH]1CCC1CCCC1CCC1 + [H] | 420 |

| substituent | molecule | product | bond dissociation enthalpy (kJ/mol) |
| --- | --- | --- | --- |
| trifluoromethyl | O=[N+]([O-])CCCCC(F)(F)F | [CH2][N+](=O)[O-] + [CH2]CCC(F)(F)F | 378 |
| H | CCCC[N+](=O)[O-] | [CH2]CC + [CH2][N+](=O)[O-] | 381 |
| fluoro | O=[N+]([O-])CCCCF | [CH2][N+](=O)[O-] + [CH2]CCF | 381 |
| methylperoxy | COOCCCC[N+](=O)[O-] | [CH2]CCOOC + [CH2][N+](=O)[O-] | 381 |
| ethyl | CCCCCC[N+](=O)[O-] | [CH2]CCCC + [CH2][N+](=O)[O-] | 381 |
| aminomethyl | NCCCCC[N+](=O)[O-] | [CH2]CCCN + [CH2][N+](=O)[O-] | 381 |
| cyano | N#CCCCC[N+](=O)[O-] | [CH2]CCC#N + [CH2][N+](=O)[O-] | 381 |
| benzyl | O=[N+]([O-])CCCCCc1ccccc1 | [CH2][N+](=O)[O-] + [CH2]CCCc1ccccc1 | 381 |
| isopropyl | CC(C)CCCC[N+](=O)[O-] | [CH2]CCC(C)C + [CH2][N+](=O)[O-] | 381 |
| carboxy | O=C(O)CCCC[N+](=O)[O-] | [CH2]CCC(=O)O + [CH2][N+](=O)[O-] | 382 |
| nitro | O=[N+]([O-])CCCC[N+](=O)[O-] | [CH2][N+](=O)[O-] + [CH2]CC[N+](=O)[O-] | 382 |
| vinyl | C=CCCCC[N+](=O)[O-] | [CH2]CCC=C + [CH2][N+](=O)[O-] | 382 |
| bromo | O=[N+]([O-])CCCCBr | [CH2][N+](=O)[O-] + [CH2]CCBr | 383 |
| acetyl | CC(=O)CCCC[N+](=O)[O-] | [CH2]CCC(C)=O + [CH2][N+](=O)[O-] | 383 |
| carbamoyl | NC(=O)CCCC[N+](=O)[O-] | [CH2]CCC(N)=O + [CH2][N+](=O)[O-] | 384 |
| amino | NCCCC[N+](=O)[O-] | [CH2]CCN + [CH2][N+](=O)[O-] | 384 |
| methoxy | COCCCC[N+](=O)[O-] | [CH2]CCOC + [CH2][N+](=O)[O-] | 384 |
| methoxycarbonyl | COC(=O)CCCC[N+](=O)[O-] | [CH2]CCC(=O)OC + [CH2][N+](=O)[O-] | 384 |
| methylsulfonyl | CS(=O)(=O)CCCC[N+](=O)[O-] | [CH2]CCS(C)(=O)=O + [CH2][N+](=O)[O-] | 387 |
| dimethoxyphosphoryl | COP(=O)(CCCC[N+](=O)[O-])OC | [CH2]CCP(=O)(OC)OC + [CH2][N+](=O)[O-] | 389 |